## Isomers, calculated (isolated molecules, 298.15 K, machine-learned potential, ±0.6 kcal/mol)

### C7H10O2S

| isomer | ΔH relative to the lowest isomer listed (kcal/mol) |
| --- | --- |
| CC(=O)[C@H]1[C@H]2[C@@H]1[C@H]2[S@](C)=O | 31.6 |
| CS[C@H]1[C@@H]2[C@@H](CC(=O)O)[C@H]12 | 2.7 |
| C[S@](=O)[C@@H]1C=C[C@H](O)C=C1 | 0.0 |

### C10H15N3O2S

| isomer | ΔH relative to the lowest isomer listed (kcal/mol) |
| --- | --- |
| c1c[nH]c(N[C@H]2N[C@H]3OCOC[C@H]3CS2)c1 | 33.4 |
| C[S@](=O)[C@@H](N)C(=O)NCc1ccc(N)cc1 | 9.8 |
| CC(=O)N[C@]12NCS[C@H]1CC[C@@H](O)[C@@H]2C#N | 0.0 |

### C10H15NO2

| isomer | ΔH relative to the lowest isomer listed (kcal/mol) |
| --- | --- |
| CC(C)(C)C/C(=N/O)c1ccco1 | 51.8 |
| CC(=O)O[C@H](CC#N)CC1CCC1 | 20.8 |
| COC(=O)[C@@H]1CC[C@@H](CC#N)CC1 | 0.0 |